Reaction thermochemistry (computed, gas phase, 298.15 K, machine-learned potential, ±0.03 eV)

{"reaction": "OCCc1cccc(CF)c1 + O[N+](=O)[O-] (nitric acid) ⇌ O=[N+]([O-])c1ccc(CCO)cc1CF + O (water)", "type": "nitration of the aromatic ring with nitric acid", "heat_of_reaction_ev": -1.275}
{"reaction": "OCCc1cccc(CF)c1 + ClCl (chlorine) ⇌ OCCc1cccc(CF)c1Cl + Cl (hydrogen chloride)", "type": "chlorination of the aromatic ring", "heat_of_reaction_ev": -1.306}